# Isomers, computed (isolated molecules, 298.15 K)

## C9H15N5O2 (±0.03 eV)

isomer	relative enthalpy (eV)
O=C(Nc1ncon1)N[C@@H]1CCCNCC1	0.372
CN[C@@H]1CCC[C@@H](C(=O)Nc2nnno2)C1	1.405
CCCO/C(=N/O)[C@@H](c1nnn[nH]1)C1CC1	3.468
CC(=O)N[C@@H]1NCO[C@H]1N(C)c1ccn[nH]1	0.493
CN[C@@]1(OCc2nnon2)CCC[C@H]2N[C@H]21	3.740
CC(=O)Nc1ncc(O)nc1C[C@@H](C)NN	0.000
COC(=O)C[C@@H](c1ncccn1)[C@H](N)NN	0.557

## C5H6BrN5O (±0.02 eV)

isomer	relative enthalpy (eV)
Nc1cc(NC(=O)CBr)nnn1	0.000
CN(/C(Br)=N/O)c1cnncn1	2.206

## C6H16O2Si (±0.018 eV)

isomer	relative enthalpy (eV)
CC(C)CO[SiH2]CCO	0.000
CC(C)(C)CO[SiH2]CO	0.102
COCCO[SiH2]C(C)C	0.526
C[Si](C)(C)COCCO	0.543
C[Si](C)(C)C(CO)CO	0.098

## C8H13NO2 (±0.009 eV)

isomer	relative enthalpy (eV)
CCC(=O)O/N=C\C1CCC1	0.028
CCC(=O)O/N=C/C1CCC1	0.000

## C15H23N3O4 (±0.014 eV)

isomer	relative enthalpy (eV)
Cc1cc(C)n(/C=C(\CCO)C(=O)O[C@@H]2CCCNCO2)n1	0.000
Cc1cc(C)n(/C=C(/CCO)C(=O)O[C@@H]2CCCNCO2)n1	0.515

## C12H11BrO (±0.03 eV)

isomer	relative enthalpy (eV)
OCCc1cccc2cc(Br)ccc12	0.000
Br[C@@H](Cc1ccccc1)c1ccco1	0.685
CCc1cc(Br)c(-c2ccccc2)o1	0.600
C=C/C=C(\Br)C(=O)Cc1ccccc1	1.256

## C7H10ClNO2 (±0.009 eV)

isomer	relative enthalpy (eV)
C=C[C@@H](Cl)C[C@@H](C=C)[N+](=O)[O-]	0.000
C=C[C@@H](Cl)C[C@H](C=C)[N+](=O)[O-]	0.005

## C13H23NO3S (±0.012 eV)

isomer	relative enthalpy (eV)
COC(=O)N1CC[C@@H]2[C@H](CO)CCC[C@@H]2CSC1	0.000
COC(=O)N1CC[C@@H]2[C@H](CCC[C@@H]2CO)CSC1	0.149
COC(=O)N1CC[C@H]2[C@H](CCC[C@@H]2CO)CSC1	0.137
COC(=O)N1CC[C@@H]2[C@@H](CO)CCC[C@H]2CSC1	0.035